**Tautomeric equilibria, computed (isolated molecules, 298.15 K, machine-learned potential, ±1.5 kJ/mol)**

tautomer A	tautomer B	ΔH (A to B) (kJ/mol)	ΔG (A to B) (kJ/mol)	B at equilibrium (%)
C=C(O)N(C)CSC	CSCN(C)C(C)=O	-99	-103	>99
NCC1=CCC(=O)O1	NCc1ccc(O)o1	50	48	<1
N=C(O)CCCBr	NC(=O)CCCBr	-54	-55	>99
NC(O)=CCCBr	NC(=O)CCCBr	-98	-99	>99
OC(=CC(O)S)CBr	O=C(CBr)CC(O)S	-33	-35	>99
OC(=CBr)CC(O)S	O=C(CBr)CC(O)S	-41	-43	>99